Tautomers, computed (gas phase, 298.15 K, from a machine-learned potential, ±0.6 kcal/mol):

tautomer A: tautomer B | ΔH (A to B) (kcal/mol) | ΔG (A to B) (kcal/mol)
CS(=O)(=O)C1=CC=CC(=O)C1CN: CS(=O)(=O)c1cccc(O)c1CN | -22.0 | -21.3
C=C(O)Oc1cccc(O)c1SC: CSc1c(O)cccc1OC(C)=O | -25.4 | -25.7
C=C(O)OC1=CC=CC(=O)C1SC: CSc1c(O)cccc1OC(C)=O | -46.3 | -46.0
CSC1C(=O)C=CC=C1OC(C)=O: CSc1c(O)cccc1OC(C)=O | -22.4 | -21.5